# Isomers, computed (gas phase, 298.15 K)

## C6H10N2O2 (±0.8 kJ/mol)

| isomer | relative enthalpy (kJ/mol) |
| --- | --- |
| C=C(/C=C/N(C)C)[N+](=O)[O-] | 0.0 |
| C=C(/C=C\N(C)C)[N+](=O)[O-] | 20.5 |

## C9H15Cl (±1.9 kJ/mol)

| isomer | relative enthalpy (kJ/mol) |
| --- | --- |
| Cl[C@]12CCCC[C@H]1CCC2 | 0.0 |
| C=C[C@@]1(Cl)CC[C@H](C)CC1 | 59.1 |
| Cl[C@]12CCCCCC[C@H]1C2 | 117.0 |